Relaxed molecules: calculated positions (Å); atoms in the order of the SMILES, hydrogens last

C1: at (-1.620, 2.377, 1.199)
C2: at (-0.689, 1.445, 0.477)
O3: at (-0.731, 1.297, -0.727)
C4: at (0.306, 0.685, 1.328)
C5: at (1.046, -0.361, 0.522)
C6: at (0.106, -1.448, 0.055)
O7: at (-0.894, -1.749, 0.670)
C8: at (0.442, -2.173, -1.207)
C9: at (0.657, -1.392, -2.431)
O10: at (1.753, -1.982, -1.738)
H11: at (-2.344, 1.780, 1.756)
H12: at (-2.144, 3.008, 0.488)
H13: at (-1.077, 2.986, 1.921)
H14: at (1.000, 1.411, 1.759)
H15: at (-0.232, 0.231, 2.161)
H16: at (1.561, 0.078, -0.328)
H17: at (1.811, -0.850, 1.130)
H18: at (0.041, -3.176, -1.282)
H19: at (0.414, -1.850, -3.380)
H20: at (0.594, -0.313, -2.373)

Bonds of each atom but hydrogen, with their lengths:
C1: C2 1.502, H11 1.091, H12 1.085, H13 1.090
C2: C1 1.502, O3 1.214, C4 1.514
O3: C2 1.214
C4: C2 1.514, C5 1.514, H14 1.093, H15 1.091
C5: C4 1.514, C6 1.511, H16 1.086, H17 1.093
C6: C5 1.511, O7 1.212, C8 1.494
O7: C6 1.212
C8: C6 1.494, C9 1.468, O10 1.427, H18 1.083
C9: C8 1.468, O10 1.425, H19 1.081, H20 1.082
O10: C8 1.427, C9 1.425

Double bonds: C2=O3, C6=O7

SMILES: CC(=O)CCC(=O)[C@H]1CO1


C1: at (-2.150, 1.033, -1.162)
O2: at (-1.649, 0.252, -0.082)
C3: at (-0.374, -0.210, -0.134)
C4: at (0.318, -0.209, -1.468)
C5: at (1.733, -0.765, -1.367)
C6: at (2.386, -0.749, -2.676)
N7: at (2.876, -0.725, -3.723)
N8: at (0.214, -0.671, 0.888)
C9: at (-0.450, -0.604, 2.175)
C10: at (0.309, 0.341, 3.082)
Cl11: at (0.205, 2.025, 2.489)
H12: at (-2.161, 0.473, -2.095)
H13: at (-3.167, 1.287, -0.886)
H14: at (-1.571, 1.947, -1.283)
H15: at (0.352, 0.807, -1.864)
H16: at (-0.265, -0.797, -2.179)
H17: at (2.320, -0.178, -0.664)
H18: at (1.714, -1.784, -0.987)
H19: at (-1.495, -0.299, 2.114)
H20: at (-0.403, -1.595, 2.630)
H21: at (-0.105, 0.337, 4.085)
H22: at (1.364, 0.087, 3.112)

Bonds of each atom but hydrogen, with their lengths:
C1: O2 1.424, H12 1.088, H13 1.084, H14 1.089
O2: C1 1.424, C3 1.357
C3: O2 1.357, C4 1.503, N8 1.266
C4: C3 1.503, C5 1.524, H15 1.091, H16 1.091
C5: C4 1.524, C6 1.463, H17 1.088, H18 1.088
C6: C5 1.463, N7 1.156
N7: C6 1.156
N8: C3 1.266, C9 1.450
C9: N8 1.450, C10 1.514, H19 1.090, H20 1.091
C10: C9 1.514, Cl11 1.788, H21 1.085, H22 1.086
Cl11: C10 1.788

Double bond: C3=N8
Triple bond: C6#N7

C3=N8 Z: O2 and C9 on the same side

SMILES: CO/C(CCC#N)=N\CCCl


C1: at (-1.150, -2.044, -1.264)
C2: at (0.253, -1.532, -0.935)
C3: at (1.265, -2.655, -1.133)
C4: at (0.593, -0.367, -1.860)
C5: at (0.234, -1.084, 0.532)
S6: at (1.761, -0.380, 1.202)
C7: at (1.532, 1.398, 0.896)
C8: at (0.235, 1.945, 1.384)
C9: at (-0.712, 2.603, 0.649)
C10: at (-1.842, 2.997, 1.419)
C11: at (-1.730, 2.621, 2.726)
S12: at (-0.263, 1.786, 3.024)
H13: at (-1.420, -2.881, -0.616)
H14: at (-1.894, -1.258, -1.132)
H15: at (-1.199, -2.389, -2.297)
H16: at (1.267, -2.987, -2.172)
H17: at (1.021, -3.513, -0.504)
H18: at (2.270, -2.319, -0.879)
H19: at (0.519, -0.680, -2.903)
H20: at (-0.093, 0.468, -1.707)
H21: at (1.612, -0.021, -1.687)
H22: at (-0.563, -0.356, 0.700)
H23: at (0.022, -1.945, 1.167)
H24: at (1.630, 1.623, -0.164)
H25: at (2.375, 1.856, 1.414)
H26: at (-0.594, 2.804, -0.406)
H27: at (-2.695, 3.525, 1.021)
H28: at (-2.432, 2.781, 3.525)

Bonds of each atom but hydrogen, with their lengths:
C1: C2 1.529, H13 1.092, H14 1.090, H15 1.090
C2: C1 1.529, C3 1.525, C4 1.526, C5 1.534
C3: C2 1.525, H16 1.091, H17 1.091, H18 1.090
C4: C2 1.526, H19 1.091, H20 1.091, H21 1.090
C5: C2 1.534, S6 1.810, H22 1.092, H23 1.091
S6: C5 1.810, C7 1.819
C7: S6 1.819, C8 1.490, H24 1.088, H25 1.090
C8: C7 1.490, C9 1.367, S12 1.721
C9: C8 1.367, C10 1.423, H26 1.080
C10: C9 1.423, C11 1.365, H27 1.079
C11: C10 1.365, S12 1.714, H28 1.076
S12: C8 1.721, C11 1.714

Aromatic bonds: C8:C9, C8:S12, C9:C10, C10:C11, C11:S12

SMILES: CC(C)(C)CSCc1cccs1


C1: at (3.058, 0.297, -1.560)
C2: at (2.847, 1.260, -0.388)
C3: at (2.982, 2.699, -0.868)
C4: at (3.885, 0.985, 0.707)
C5: at (1.457, 1.045, 0.201)
O6: at (0.683, 1.980, 0.352)
C7: at (1.084, -0.333, 0.599)
C8: at (-0.182, -0.763, 0.716)
C9: at (-1.423, 0.070, 0.464)
O10: at (-1.639, 0.975, 1.527)
C11: at (-2.633, -0.814, 0.300)
C12: at (-3.689, -0.781, 1.205)
C13: at (-4.782, -1.627, 1.033)
C14: at (-4.828, -2.509, -0.040)
C15: at (-3.773, -2.544, -0.948)
C16: at (-2.683, -1.701, -0.776)
H17: at (4.047, 0.462, -1.987)
H18: at (2.319, 0.466, -2.343)
H19: at (2.995, -0.744, -1.250)
H20: at (3.975, 2.848, -1.291)
H21: at (2.841, 3.401, -0.048)
H22: at (2.239, 2.929, -1.631)
H23: at (4.882, 1.176, 0.310)
H24: at (3.731, 1.641, 1.564)
H25: at (3.856, -0.047, 1.052)
H26: at (1.888, -1.032, 0.783)
H27: at (-0.344, -1.791, 1.018)
H28: at (-1.276, 0.627, -0.468)
H29: at (-0.923, 1.618, 1.440)
H30: at (-3.650, -0.089, 2.032)
H31: at (-5.599, -1.594, 1.740)
H32: at (-5.679, -3.162, -0.171)
H33: at (-3.802, -3.223, -1.789)
H34: at (-1.865, -1.726, -1.486)

Bonds of each atom but hydrogen, with their lengths:
C1: C2 1.531, H17 1.090, H18 1.090, H19 1.088
C2: C1 1.531, C3 1.523, C4 1.534, C5 1.525
C3: C2 1.523, H20 1.090, H21 1.089, H22 1.090
C4: C2 1.534, H23 1.090, H24 1.090, H25 1.089
C5: C2 1.525, O6 1.223, C7 1.482
O6: C5 1.223
C7: C5 1.482, C8 1.342, H26 1.081
C8: C7 1.342, C9 1.516, H27 1.084
C9: C8 1.516, O10 1.413, C11 1.507, H28 1.096
O10: C9 1.413, H29 0.966
C11: C9 1.507, C12 1.391, C16 1.395
C12: C11 1.391, C13 1.393, H30 1.079
C13: C12 1.393, C14 1.390, H31 1.081
C14: C13 1.390, C15 1.392, H32 1.081
C15: C14 1.392, C16 1.389, H33 1.081
C16: C11 1.395, C15 1.389, H34 1.083

Double bonds: C5=O6, C7=C8
Aromatic bonds: C11:C12, C11:C16, C12:C13, C13:C14, C14:C15, C15:C16

C9 [C@H]: H28, O10, C11 anticlockwise seen from C8
C7=C8 Z: C5 and C9 on the same side

SMILES: CC(C)(C)C(=O)/C=C\[C@H](O)c1ccccc1


C1: at (-0.444, 2.702, -2.810)
Si2: at (0.199, 2.037, -1.199)
C3: at (1.744, 2.912, -0.634)
C4: at (-1.116, 2.061, 0.125)
C5: at (0.605, 0.176, -1.520)
O6: at (-0.002, -0.434, -2.384)
C7: at (1.648, -0.563, -0.671)
C8: at (1.189, -0.622, 0.773)
O9: at (1.581, 0.203, 1.576)
C10: at (0.205, -1.667, 1.166)
C11: at (-0.125, -1.788, 2.518)
C12: at (-1.041, -2.738, 2.938)
C13: at (-1.638, -3.564, 1.990)
Cl14: at (-2.780, -4.752, 2.508)
C15: at (-1.335, -3.454, 0.640)
C16: at (-0.405, -2.505, 0.231)
H17: at (0.334, 2.706, -3.574)
H18: at (-0.806, 3.724, -2.691)
H19: at (-1.266, 2.086, -3.175)
H20: at (2.103, 2.484, 0.303)
H21: at (1.543, 3.972, -0.469)
H22: at (2.539, 2.837, -1.376)
H23: at (-1.451, 3.084, 0.305)
H24: at (-1.982, 1.471, -0.176)
H25: at (-0.736, 1.663, 1.066)
H26: at (2.578, 0.007, -0.678)
H27: at (1.805, -1.552, -1.096)
H28: at (0.351, -1.127, 3.228)
H29: at (-1.296, -2.846, 3.982)
H30: at (-1.818, -4.101, -0.075)
H31: at (-0.181, -2.412, -0.822)

Bonds of each atom but hydrogen, with their lengths:
C1: Si2 1.858, H17 1.090, H18 1.091, H19 1.090
Si2: C1 1.858, C3 1.863, C4 1.866, C5 1.932
C3: Si2 1.863, H20 1.091, H21 1.091, H22 1.090
C4: Si2 1.866, H23 1.091, H24 1.090, H25 1.090
C5: Si2 1.932, O6 1.219, C7 1.535
O6: C5 1.219
C7: C5 1.535, C8 1.516, H26 1.091, H27 1.088
C8: C7 1.516, O9 1.216, C10 1.488
O9: C8 1.216
C10: C8 1.488, C11 1.397, C16 1.396
C11: C10 1.397, C12 1.385, H28 1.081
C12: C11 1.385, C13 1.392, H29 1.080
C13: C12 1.392, Cl14 1.727, C15 1.388
Cl14: C13 1.727
C15: C13 1.388, C16 1.390, H30 1.078
C16: C10 1.396, C15 1.390, H31 1.081

Double bonds: C5=O6, C8=O9
Aromatic bonds: C10:C11, C10:C16, C11:C12, C12:C13, C13:C15, C15:C16

SMILES: C[Si](C)(C)C(=O)CC(=O)c1ccc(Cl)cc1


C1: at (2.345, 3.176, -1.204)
C2: at (1.199, 3.333, -0.529)
C3: at (0.648, 2.342, 0.376)
C4: at (-0.516, 2.553, 1.007)
O5: at (-1.149, 1.740, 1.887)
C6: at (-0.483, 0.538, 2.234)
C7: at (-0.511, -0.498, 1.139)
C8: at (0.535, -1.408, 1.015)
C9: at (0.508, -2.388, 0.032)
C10: at (-0.571, -2.452, -0.842)
C11: at (-0.628, -3.528, -1.883)
F12: at (-1.259, -3.120, -2.990)
F13: at (-1.289, -4.610, -1.440)
F14: at (0.589, -3.941, -2.246)
C15: at (-1.620, -1.546, -0.729)
C16: at (-1.589, -0.573, 0.260)
H17: at (2.933, 2.273, -1.105)
H18: at (2.714, 3.941, -1.870)
H19: at (0.632, 4.249, -0.653)
H20: at (1.204, 1.424, 0.509)
H21: at (-1.086, 3.459, 0.852)
H22: at (-1.018, 0.168, 3.108)
H23: at (0.547, 0.753, 2.527)
H24: at (1.384, -1.345, 1.684)
H25: at (1.326, -3.087, -0.067)
H26: at (-2.452, -1.597, -1.417)
H27: at (-2.394, 0.143, 0.345)

Bonds of each atom but hydrogen, with their lengths:
C1: C2 1.339, H17 1.082, H18 1.079
C2: C1 1.339, C3 1.451, H19 1.084
C3: C2 1.451, C4 1.341, H20 1.081
C4: C3 1.341, O5 1.355, H21 1.082
O5: C4 1.355, C6 1.417
C6: O5 1.417, C7 1.508, H22 1.089, H23 1.092
C7: C6 1.508, C8 1.392, C16 1.393
C8: C7 1.392, C9 1.388, H24 1.083
C9: C8 1.388, C10 1.390, H25 1.081
C10: C9 1.390, C11 1.498, C15 1.391
C11: C10 1.498, F12 1.338, F13 1.343, F14 1.335
F12: C11 1.338
F13: C11 1.343
F14: C11 1.335
C15: C10 1.391, C16 1.388, H26 1.081
C16: C7 1.393, C15 1.388, H27 1.081

Double bonds: C1=C2, C3=C4
Aromatic bonds: C7:C8, C7:C16, C8:C9, C9:C10, C10:C15, C15:C16

C3=C4 E: C2 and O5 on opposite sides

SMILES: C=C/C=C/OCc1ccc(C(F)(F)F)cc1


C1: at (0.342, -1.889, 2.297)
C2: at (0.203, -1.466, 1.175)
C3: at (0.012, -0.949, -0.178)
C4: at (-1.037, -1.735, -0.993)
C5: at (-1.672, -0.695, -1.929)
C6: at (-1.436, 0.596, -1.194)
C7: at (-0.525, 0.474, -0.225)
C8: at (0.031, 1.547, 0.656)
C9: at (1.475, 1.816, 0.339)
C10: at (2.486, 1.528, 1.156)
H11: at (0.467, -2.268, 3.280)
H12: at (0.984, -0.969, -0.682)
H13: at (-1.792, -2.110, -0.302)
H14: at (-0.604, -2.585, -1.514)
H15: at (-2.727, -0.896, -2.114)
H16: at (-1.175, -0.674, -2.903)
H17: at (-1.919, 1.528, -1.456)
H18: at (-0.052, 1.239, 1.701)
H19: at (-0.558, 2.456, 0.524)
H20: at (1.678, 2.245, -0.636)
H21: at (2.309, 1.082, 2.126)
H22: at (3.511, 1.725, 0.875)

Bonds of each atom but hydrogen, with their lengths:
C1: C2 1.207, H11 1.061
C2: C1 1.207, C3 1.461
C3: C2 1.461, C4 1.544, C7 1.522, H12 1.095
C4: C3 1.544, C5 1.537, H13 1.090, H14 1.087
C5: C4 1.537, C6 1.504, H15 1.090, H16 1.094
C6: C5 1.504, C7 1.336, H17 1.082
C7: C3 1.522, C6 1.336, C8 1.496
C8: C7 1.496, C9 1.503, H18 1.093, H19 1.091
C9: C8 1.503, C10 1.331, H20 1.084
C10: C9 1.331, H21 1.082, H22 1.081

Double bonds: C6=C7, C9=C10
Triple bond: C1#C2

SMILES: C#C[C@H]1CCC=C1CC=C